Reaction energies (computed, gas phase, 298.15 K, ±0.8 kcal/mol):

reaction: type; reaction enthalpy (kcal/mol); ΔG (kcal/mol)
CC(=O)COC(=O)C=COC(F)(F)F + bromine (BrBr) = CC(=O)COC(=O)C(Br)C(Br)OC(F)(F)F: addition of bromine to the C=C bond; -19.9; -7.5
CC(=O)COC(=O)C=COC(F)(F)F + hydrogen chloride (Cl) = CC(=O)COC(=O)C(Cl)COC(F)(F)F: addition of hydrogen chloride to the C=C bond; -8.3; 2.7
CC(=O)COC(=O)C=COC(F)(F)F + methane (C) = acetone (CC(C)=O) + COC(=O)C=COC(F)(F)F: exchange of groups with methane; 2.5; -0.6
CC(=O)COC(=O)C=COC(F)(F)F + hydroxylamine (NO) = CC(COC(=O)C=COC(F)(F)F)=NO + water (O): oxime formation; -10.9; -9.7
CC(=O)NCOC(=O)C=Cc1ccc(N)cc1 + hydrogen bromide (Br) = CC(=O)NCOC(=O)CC(Br)c1ccc(N)cc1: addition of hydrogen bromide to the C=C bond; -11.0; 0.0
CC(=O)NCOC(=O)C=Cc1ccc(N)cc1 + chlorine (ClCl) = Nc1ccc(C=CC(=O)OCNC(=O)CCl)cc1 + hydrogen chloride (Cl): chlorination of a saturated carbon; -25.8; -24.4
CC(=O)NCOC(=O)C=Cc1ccc(N)cc1 + water (O) = acetic acid (CC(=O)O) + NCOC(=O)C=Cc1ccc(N)cc1: hydrolysis of the C(=O)-N bond; 4.7; 2.4
CC(=O)NCOC(=O)C=Cc1ccc(N)cc1 + nitric acid (O[N+](=O)[O-]) = CC(=O)NCOC(=O)C=Cc1ccc(N)cc1[N+](=O)[O-] + water (O): nitration of the aromatic ring with nitric acid; -25.9; -23.9
CC(=O)OC=CC(=O)OCCCO + hydrogen ([H][H]) = CC(=O)OCCC(=O)OCCCO: hydrogenation of the C=C bond; -24.5; -17.1
CC(=O)OC=CC(=O)OCCCO + water (O) = CC(=O)OCC(O)C(=O)OCCCO: addition of water to the C=C bond; -4.4; 6.6
CC(=O)OC=CC(=O)OCCCO + chlorine (ClCl) = CC(=O)OC=CC(=O)OC(Cl)CCO + hydrogen chloride (Cl): chlorination of a saturated carbon; -27.6; -28.2
CC(=O)OC=CC(=O)OCCCO = CC(=O)OC=CC(=O)OCCC=O + hydrogen ([H][H]): loss of hydrogen from the alcohol; 20.4; 10.6
CC(=O)OC=CC(=O)OCc1ccc(F)cc1 + water (O) = CC(=O)OCC(O)C(=O)OCc1ccc(F)cc1: addition of water to the C=C bond; -8.3; 3.5
CC(=O)OC=CC(=O)OCc1ccc(F)cc1 + hydrogen ([H][H]) = CC(=O)OCCC(=O)OCc1ccc(F)cc1: hydrogenation of the C=C bond; -28.6; -19.6
CC(=O)OC=CC(=O)OCc1ccc(F)cc1 + methane (C) = ethane (CC) + O=COC=CC(=O)OCc1ccc(F)cc1: exchange of groups with methane; 11.5; 10.7
CC(=O)OC=CC(=O)OCc1ccc(F)cc1 + water (O) = CC(=O)OC(O)CC(=O)OCc1ccc(F)cc1: addition of water to the C=C bond; -17.4; -5.4
CC(=O)OC=CC(=O)OCc1cccs1 + water (O) = acetic acid (CC(=O)O) + O=C(C=CO)OCc1cccs1: hydrolysis of the C(=O)-O bond; -7.7; -9.0
CC(=O)OC=CC(=O)OCc1cccs1 + methane (C) = CC=COC(C)=O + O=COCc1cccs1: exchange of groups with methane; 9.9; 6.4
CC(=O)OC=CC(=O)OCc1cccs1 + water (O) = CC(=O)OC=CC(=O)O + 2-hydroxymethylthiophene (OCc1cccs1): hydrolysis of the C(=O)-O bond; 4.2; 1.4
CC(=O)OC=CC(=O)OCc1cccs1 + chlorine (ClCl) = CC(=O)OC=CC(=O)OC(Cl)c1cccs1 + hydrogen chloride (Cl): chlorination of a saturated carbon; -27.2; -26.9
CC(=O)OCOC(=O)C=CC1CC1 + bromine (BrBr) = CC(=O)OCOC(=O)C(Br)C(Br)C1CC1: addition of bromine to the C=C bond; -22.2; -9.9
CC(=O)OCOC(=O)C=CC1CC1 + methane (C) = ethane (CC) + O=COCOC(=O)C=CC1CC1: exchange of groups with methane; 10.7; 10.0
CC(=O)OCOC(=O)C=CC1CC1 + water (O) = acetic acid (CC(=O)O) + O=C(C=CC1CC1)OCO: hydrolysis of the C(=O)-O bond; -3.1; -4.5
CC(=O)OCOC(=O)C=CC1CC1 + hydrogen ([H][H]) = CC(=O)OCOC(=O)C=CC(C)C: opening of the three-membered ring with hydrogen; -37.2; -29.4
CC(C)(C)C=CC(=O)OCCC(=O)O + bromine (BrBr) = CC(C)(C)C(Br)C(Br)C(=O)OCCC(=O)O: addition of bromine to the C=C bond; -19.5; -6.6
CC(C)(C)C=CC(=O)OCCC(=O)O + water (O) = CC(C)(C)CC(O)C(=O)OCCC(=O)O: addition of water to the C=C bond; -7.0; 4.6
CC(C)(C)C=CC(=O)OCCC(=O)O + hydrogen ([H][H]) = CC(C)(C)CCC(=O)OCCC(=O)O: hydrogenation of the C=C bond; -27.0; -17.5
CC(C)(C)C=CC(=O)OCCC(=O)O + chlorine (ClCl) = CC(C)(C)C=CC(=O)OC(Cl)CC(=O)O + hydrogen chloride (Cl): chlorination of a saturated carbon; -28.1; -27.2
CC(C)(C)C=CC(=O)OCCCO + water (O) = CC(C)(C)C=CC(=O)O + OCCCO: hydrolysis of the C(=O)-O bond; 3.8; 1.6
CC(C)(C)C=CC(=O)OCCCO + water (O) = CC(C)(C)CC(O)C(=O)OCCCO: addition of water to the C=C bond; -7.1; 3.8
CC(C)(C)C=CC(=O)OCCCO + chlorine (ClCl) = CC(C)(C)C=CC(=O)OCCC(O)Cl + hydrogen chloride (Cl): chlorination of a saturated carbon; -34.0; -33.9
CC(C)(C)C=CC(=O)OCCCO + bromine (BrBr) = CC(C)(C)C(Br)C(Br)C(=O)OCCCO: addition of bromine to the C=C bond; -20.3; -7.6
CC(C)(C)C=CC(=O)OC[Si](C)(C)C + water (O) = CC(C)(C)C(O)CC(=O)OC[Si](C)(C)C: addition of water to the C=C bond; -10.6; 1.2
CC(C)(C)C=CC(=O)OC[Si](C)(C)C + hydrogen chloride (Cl) = CC(C)(C)C(Cl)CC(=O)OC[Si](C)(C)C: addition of hydrogen chloride to the C=C bond; -13.6; -2.5
CC(C)(C)C=CC(=O)OC[Si](C)(C)C + water (O) = CC(C)(C)CC(O)C(=O)OC[Si](C)(C)C: addition of water to the C=C bond; -7.7; 3.5
CC(C)(C)C=CC(=O)OC[Si](C)(C)C + methane (C) = ethane (CC) + CC(C)C=CC(=O)OC[Si](C)(C)C: exchange of groups with methane; 5.0; 3.3
CC(C)(C)COC(=O)C=CN + water (O) = CC(C)(C)CO + NC=CC(=O)O: hydrolysis of the C(=O)-O bond; 4.4; 3.1
CC(C)(C)COC(=O)C=CN + 1,3-butadiene (C=CC=C) = CC(C)(C)COC(=O)C1CC=CCC1N: Diels-Alder reaction with 1,3-butadiene; -28.4; -13.1
CC(C)(C)COC(=O)C=CN + water (O) = CC(C)(C)COC(=O)C(O)CN: addition of water to the C=C bond; 1.6; 13.5
CC(C)(C)COC(=O)C=CN + chlorine (ClCl) = CC(C)(C)C(Cl)OC(=O)C=CN + hydrogen chloride (Cl): chlorination of a saturated carbon; -31.1; -29.9
CC(C)(C)COC(=O)C=Cc1ccc(N)cc1 + water (O) = CC(C)(C)COC(=O)C(O)Cc1ccc(N)cc1: addition of water to the C=C bond; -6.6; 6.0
CC(C)(C)COC(=O)C=Cc1ccc(N)cc1 + nitric acid (O[N+](=O)[O-]) = CC(C)(C)COC(=O)C=Cc1ccc(N)cc1[N+](=O)[O-] + water (O): nitration of the aromatic ring with nitric acid; -25.4; -23.3
CC(C)(C)COC(=O)C=Cc1ccc(N)cc1 + hydrogen bromide (Br) = CC(C)(C)COC(=O)C(Br)Cc1ccc(N)cc1: addition of hydrogen bromide to the C=C bond; -10.3; 1.2
CC(C)(C)COC(=O)C=Cc1ccc(N)cc1 + methane (C) = C=Cc1ccc(N)cc1 + CC(=O)OCC(C)(C)C: exchange of groups with methane; 6.9; 3.1
CC=CC(=O)OCc1ccc(Cl)cc1 + bromine (BrBr) = CC(Br)C(Br)C(=O)OCc1ccc(Cl)cc1: addition of bromine to the C=C bond; -24.3; -11.6
CC=CC(=O)OCc1ccc(Cl)cc1 + water (O) = CC(O)CC(=O)OCc1ccc(Cl)cc1: addition of water to the C=C bond; -11.1; 0.7
CC=CC(=O)OCc1ccc(Cl)cc1 + methane (C) = propene (C=CC) + CC(=O)OCc1ccc(Cl)cc1: exchange of groups with methane; 5.8; 3.0
CC=CC(=O)OCc1ccc(Cl)cc1 + hydrogen bromide (Br) = CCC(Br)C(=O)OCc1ccc(Cl)cc1: addition of hydrogen bromide to the C=C bond; -12.2; -0.7